## Calculated enthalpies of homolysis of CNC1CC1C#N (gas phase, 298.15 K, machine-learned potential, ±0.019 eV)

bond,radicals formed,enthalpy of homolysis (eV)
C-C,CNC1[CH]C1 + [C]#N,5.685
C-H,CNC1[CH]C1C#N + [H],4.807
C-H,CNC1C[C]1C#N + [H],4.535
C-H,CN[C]1CC1C#N + [H],4.279
C-N,C[NH] + N#CC1[CH]C1,4.083
C-H,[CH2]NC1CC1C#N + [H],4.069
N-H,C[N]C1CC1C#N + [H],4.028
C-N,[CH3] + N#CC1CC1[NH],3.495